## Bond dissociation enthalpies, calculated (gas phase, 298.15 K, some bonds left out, ±0.02 eV)

### C=CC1CCCC(C#N)N1

| bond | radicals formed | bond dissociation enthalpy (eV) |
| --- | --- | --- |
| C-C | C=CC1CCC[CH]N1 + [C]#N | 4.900 |
| C-H | [CH]=CC1CCCC(C#N)N1 + [H] (hydrogen atom) | 4.832 |
| C-H | C=[C]C1CCCC(C#N)N1 + [H] (hydrogen atom) | 4.812 |
| C-H | C=CC1[CH]CCC(C#N)N1 + [H] (hydrogen atom) | 4.443 |
| C-H | C=CC1CC[CH]C(C#N)N1 + [H] (hydrogen atom) | 4.404 |
| C-H | C=CC1C[CH]CC(C#N)N1 + [H] (hydrogen atom) | 4.317 |
| N-H | C=CC1CCCC(C#N)[N]1 + [H] (hydrogen atom) | 4.273 |
| C-C | [CH]=C (vinyl radical) + N#CC1CCC[CH]N1 | 4.144 |
| C-H | C=CC1CCC[C](C#N)N1 + [H] (hydrogen atom) | 3.614 |
| C-H | C=C[C]1CCCC(C#N)N1 + [H] (hydrogen atom) | 3.526 |

### O=C(NCc1ccccc1)C(S)CC1CC1

| bond | radicals formed | bond dissociation enthalpy (eV) |
| --- | --- | --- |
| C-H | O=C(NCc1cc[c]cc1)C(S)CC1CC1 + [H] (hydrogen atom) | 4.892 |
| C-H | O=C(NCc1c[c]ccc1)C(S)CC1CC1 + [H] (hydrogen atom) | 4.880 |
| C-H | O=C(NCc1[c]cccc1)C(S)CC1CC1 + [H] (hydrogen atom) | 4.870 |
| N-H | O=C([N]Cc1ccccc1)C(S)CC1CC1 + [H] (hydrogen atom) | 4.741 |
| C-H | O=C(NCc1ccccc1)C(S)CC1[CH]C1 + [H] (hydrogen atom) | 4.719 |
| C-H | O=C(NCc1ccccc1)C(S)C[C]1CC1 + [H] (hydrogen atom) | 4.594 |
| C-C | [CH2]C(S)C(=O)NCc1ccccc1 + [CH]1CC1 | 4.342 |
| C-N | O=[C]C(S)CC1CC1 + [NH]Cc1ccccc1 | 4.339 |
| C-H | O=C(NCc1ccccc1)C(S)[CH]C1CC1 + [H] (hydrogen atom) | 4.232 |
| C-C | [CH2]NC(=O)C(S)CC1CC1 + [c]1ccccc1 (phenyl radical) | 4.206 |
| C-H | O=C(NCc1ccccc1)[C](S)CC1CC1 + [H] (hydrogen atom) | 3.867 |
| S-H | O=C(NCc1ccccc1)C([S])CC1CC1 + [H] (hydrogen atom) | 3.773 |
| C-N | [NH]C(=O)C(S)CC1CC1 + [CH2]c1ccccc1 (benzyl radical) | 3.717 |
| C-C | O=[C]NCc1ccccc1 + S[CH]CC1CC1 | 3.633 |
| C-H | O=C(N[CH]c1ccccc1)C(S)CC1CC1 + [H] (hydrogen atom) | 3.611 |
| C-C | O=C([CH]S)NCc1ccccc1 + [CH2]C1CC1 | 3.223 |
| C-S | O=C([CH]CC1CC1)NCc1ccccc1 + [SH] (sulfanyl radical) | 3.079 |

### NCc1ccc(N)cc1

| bond | radicals formed | bond dissociation enthalpy (eV) |
| --- | --- | --- |
| C-H | NCc1c[c]c(N)cc1 + [H] (hydrogen atom) | 4.900 |
| C-H | NCc1[c]cc(N)cc1 + [H] (hydrogen atom) | 4.865 |
| C-N | NCc1cc[c]cc1 + [NH2] (amino radical) | 4.507 |
| N-H | [NH]Cc1ccc(N)cc1 + [H] (hydrogen atom) | 4.345 |
| C-C | [CH2]N + Nc1cc[c]cc1 | 4.155 |
| N-H | [NH]c1ccc(CN)cc1 + [H] (hydrogen atom) | 3.903 |
| C-H | N[CH]c1ccc(N)cc1 + [H] (hydrogen atom) | 3.506 |
| C-N | [NH2] (amino radical) + [CH2]c1ccc(N)cc1 | 3.129 |

### O=CCCC(=O)OC(F)(F)F

| bond | radicals formed | bond dissociation enthalpy (eV) |
| --- | --- | --- |
| C-F | O=CCCC(=O)O[C](F)F + [F] (fluorine atom) | 5.512 |
| C-O | O=[C]CCC=O + [O]C(F)(F)F | 4.522 |
| C-O | [O]C(=O)CCC=O + F[C](F)F | 4.325 |
| C-H | O=CC[CH]C(=O)OC(F)(F)F + [H] (hydrogen atom) | 4.128 |
| C-C | [CH2]CC=O + O=[C]OC(F)(F)F | 4.105 |
| C-H | O=C[CH]CC(=O)OC(F)(F)F + [H] (hydrogen atom) | 4.026 |
| C-H | O=[C]CCC(=O)OC(F)(F)F + [H] (hydrogen atom) | 3.932 |
| C-C | [CH]=O (formyl radical) + [CH2]CC(=O)OC(F)(F)F | 3.660 |
| C-C | [CH2]C=O + [CH2]C(=O)OC(F)(F)F | 3.471 |

### O=Cc1cc(C(F)(F)F)ccn1

| bond | radicals formed | bond dissociation enthalpy (eV) |
| --- | --- | --- |
| C-F | O=Cc1cc([C](F)F)ccn1 + [F] (fluorine atom) | 5.099 |
| C-H | O=Cc1[c]c(C(F)(F)F)ccn1 + [H] (hydrogen atom) | 5.063 |
| C-H | O=Cc1cc(C(F)(F)F)[c]cn1 + [H] (hydrogen atom) | 4.999 |
| C-H | O=Cc1cc(C(F)(F)F)c[c]n1 + [H] (hydrogen atom) | 4.716 |
| C-C | O=Cc1c[c]ccn1 + F[C](F)F | 4.668 |
| C-H | O=[C]c1cc(C(F)(F)F)ccn1 + [H] (hydrogen atom) | 4.066 |
| C-C | [CH]=O (formyl radical) + FC(F)(F)c1c[c]ncc1 | 4.064 |

### O=[N+]([O-])Nc1ccc(O)o1

| bond | radicals formed | bond dissociation enthalpy (eV) |
| --- | --- | --- |
| C-H | O=[N+]([O-])Nc1c[c]c(O)o1 + [H] (hydrogen atom) | 5.299 |
| C-H | O=[N+]([O-])Nc1[c]cc(O)o1 + [H] (hydrogen atom) | 5.233 |
| C-O | O=[N+]([O-])Nc1cc[c]o1 + [OH] (hydroxyl radical) | 5.139 |
| N-H | O=[N+]([O-])[N]c1ccc(O)o1 + [H] (hydrogen atom) | 3.400 |
| O-H | [O]c1ccc(N[N+](=O)[O-])o1 + [H] (hydrogen atom) | 2.884 |
| N-N | O=[N+][O-] + [NH]c1ccc(O)o1 | 0.893 |

### NCNS(=O)(=O)c1cccc(F)c1

| bond | radicals formed | bond dissociation enthalpy (eV) |
| --- | --- | --- |
| C-F | NCNS(=O)(=O)c1c[c]ccc1 + [F] (fluorine atom) | 5.493 |
| C-H | NCNS(=O)(=O)c1[c]c(F)ccc1 + [H] (hydrogen atom) | 5.080 |
| C-H | NCNS(=O)(=O)c1cc[c]c(F)c1 + [H] (hydrogen atom) | 5.018 |
| C-H | NCNS(=O)(=O)c1[c]ccc(F)c1 + [H] (hydrogen atom) | 4.994 |
| C-H | NCNS(=O)(=O)c1c[c]cc(F)c1 + [H] (hydrogen atom) | 4.918 |
| N-H | [NH]CNS(=O)(=O)c1cccc(F)c1 + [H] (hydrogen atom) | 4.436 |
| N-H | NC[N]S(=O)(=O)c1cccc(F)c1 + [H] (hydrogen atom) | 4.398 |
| C-H | N[CH]NS(=O)(=O)c1cccc(F)c1 + [H] (hydrogen atom) | 3.982 |
| C-N | [CH2]N + [NH]S(=O)(=O)c1cccc(F)c1 | 3.709 |
| C-N | [NH2] (amino radical) + [CH2]NS(=O)(=O)c1cccc(F)c1 | 3.649 |
| C-S | NCN[S](=O)=O + Fc1c[c]ccc1 | 3.610 |
| N-S | [NH]CN + O=[S](=O)c1cccc(F)c1 | 3.217 |

### CC(=O)C1CCC(Cc2ccccc2)C1

| bond | radicals formed | bond dissociation enthalpy (eV) |
| --- | --- | --- |
| C-H | CC(=O)C1CCC(Cc2cc[c]cc2)C1 + [H] (hydrogen atom) | 4.895 |
| C-H | CC(=O)C1CCC(Cc2c[c]ccc2)C1 + [H] (hydrogen atom) | 4.876 |
| C-H | CC(=O)C1CCC(Cc2[c]cccc2)C1 + [H] (hydrogen atom) | 4.875 |
| C-C | [CH2]C1CCC(C(C)=O)C1 + [c]1ccccc1 (phenyl radical) | 4.478 |
| C-H | CC(=O)C1C[CH]C(Cc2ccccc2)C1 + [H] (hydrogen atom) | 4.228 |
| C-H | CC(=O)C1[CH]C(Cc2ccccc2)CC1 + [H] (hydrogen atom) | 4.182 |
| C-H | [CH2]C(=O)C1CCC(Cc2ccccc2)C1 + [H] (hydrogen atom) | 4.180 |
| C-H | CC(=O)C1[CH]CC(Cc2ccccc2)C1 + [H] (hydrogen atom) | 4.172 |
| C-H | CC(=O)C1CC[C](Cc2ccccc2)C1 + [H] (hydrogen atom) | 4.147 |
| C-H | CC(=O)C1CCC([CH]c2ccccc2)C1 + [H] (hydrogen atom) | 3.811 |
| C-H | CC(=O)[C]1CCC(Cc2ccccc2)C1 + [H] (hydrogen atom) | 3.754 |
| C-C | [CH3] (methyl radical) + O=[C]C1CCC(Cc2ccccc2)C1 | 3.662 |
| C-C | C[C]=O (acetyl radical) + [CH]1CCC(Cc2ccccc2)C1 | 3.496 |
| C-C | CC(=O)C1C[CH]CC1 + [CH2]c1ccccc1 (benzyl radical) | 3.271 |